Reaction energies (computed, gas phase, 298.15 K, from a machine-learned potential, ±2 kJ/mol):

| reaction | type | ΔH (kJ/mol) | ΔG (kJ/mol) |
| --- | --- | --- | --- |
| c1noc2c1SCNC2 + ClCl → ClC1NCc2oncc2S1 + Cl | chlorination of a saturated carbon | -118 | -115 |
| c1noc2c1SCNC2 + OO → O=S1CNCc2oncc21 + O | oxidation of the sulfur atom with hydrogen peroxide | -207 | -202 |
| NCCPCO + ClCl → NC(Cl)CPCO + Cl | chlorination of a saturated carbon | -134 | -135 |
| NCCPCO + C → CCN + CPCO | exchange of groups with methane | 22 | 10 |
| NCC(=O)NCC(F)F + C → CC(=O)NCC(F)F + CN | exchange of groups with methane | 26 | 15 |
| NCC(=O)NCC(F)F + C → CCNC(=O)CN + FCF | exchange of groups with methane | 37 | 29 |
| CN(C)C1NCCCN1 + ClCl → CN(C)C1NCCC(Cl)N1 + Cl | chlorination of a saturated carbon | -134 | -132 |
| CN(C)C1NCCCN1 + ClCl → CN(C)C1NCC(Cl)CN1 + Cl | chlorination of a saturated carbon | -133 | -131 |
| OCSCBr + OO → O=S(CO)CBr + O | oxidation of the sulfur atom with hydrogen peroxide | -212 | -205 |
| OCSCBr + N → NCSCO + Br | exchange of bromine for amino | 7 | 13 |
| COC1CC=CCC1 + [H][H] → COC1CCCCC1 | hydrogenation of the C=C bond | -118 | -80 |
| COC1CC=CCC1 + Br → COC1CCCC(Br)C1 | addition of hydrogen bromide to the C=C bond | -76 | -30 |